A distorted molecule: calculated positions (Å), displacements from the relaxed shape (Å), forces (eV/Å, ±0.009) and work on the way back, half of force times distance (eV); atoms in the order of the SMILES, hydrogens last

**O=[N+]([O-])OC/C=C/CO**

{"atoms": ["O", "N", "O", "O", "C", "C", "C", "C", "O", "H", "H", "H", "H", "H", "H", "H"],
 "positions": [[0.722, -2.333, -0.173], [1.78, -1.958, 0.229], [2.52, -2.586, 1.069], [2.291, -0.818, -0.106], [1.549, 0.102, -0.95], [0.386, 0.706, -0.083], [-0.87, 0.513, -0.353], [-1.86, 1.217, 0.515], [-2.823, 0.281, 1.017], [1.068, -0.529, -1.717], [2.277, 0.768, -1.366], [0.777, 1.332, 0.665], [-1.139, -0.155, -1.166], [-1.551, 1.741, 1.275], [-2.53, 1.794, -0.243], [-2.34, -0.306, 1.457]],
 "displacements": [[-0.025, -0.04, 0.063], [-0.014, 0.018, -0.041], [0.057, -0.022, -0.001], [-0.073, -0.067, 0.011], [0.061, 0.046, -0.013], [-0.04, -0.009, 0.042], [0.005, -0.028, 0.0], [0.091, 0.01, 0.075], [0.033, 0.017, 0.023], [-0.004, 0.018, 0.022], [0.089, -0.012, -0.016], [0.018, -0.035, -0.01], [0.062, -0.02, -0.029], [-0.042, -0.097, 0.058], [0.029, -0.05, -0.041], [0.011, 0.042, -0.077]],
 "forces": [[-0.822, 0.157, -0.839], [1.49, -3.714, 3.717], [-1.781, 1.6, -2.267], [2.085, 2.667, -0.621], [-3.223, -1.67, 0.78], [3.973, -0.564, -2.084], [-0.65, 0.291, 0.754], [-4.89, -2.96, -6.468], [-2.66, 3.445, -2.518], [0.364, 0.494, -0.059], [0.288, 0.318, 0.151], [-0.057, 0.762, 1.137], [-0.472, 0.221, 0.197], [2.35, 3.164, 3.569], [1.291, -0.173, 1.577], [2.712, -4.038, 2.976]],
 "work": [[0.019], [0.12], [0.067], [0.169], [0.142], [0.121], [0.006], [0.48], [0.044], [-0.003], [-0.01], [0.02], [0.02], [0.099], [0.009], [0.184]]}

Sum of the work: 1.487 eV. Energy above the relaxed shape: 1.454 eV